**Enthalpies of homolysis of C=CCSC=CCC(C)=O (computed, gas phase, 298.15 K, ±2 kJ/mol)**

| bond | radicals formed | enthalpy of homolysis (kJ/mol) |
| --- | --- | --- |
| C-H | [CH]=CCSC=CCC(C)=O + hydrogen atom ([H]) | 467 |
| C-H | C=CCSC=[C]CC(C)=O + hydrogen atom ([H]) | 454 |
| C-H | C=[C]CSC=CCC(C)=O + hydrogen atom ([H]) | 451 |
| C-H | C=CCS[C]=CCC(C)=O + hydrogen atom ([H]) | 435 |
| C-H | [CH2]C(=O)CC=CSCC=C + hydrogen atom ([H]) | 403 |
| C-C | [CH]=CSCC=C + [CH2]C(C)=O | 402 |
| C-C | vinyl radical ([CH]=C) + [CH2]SC=CCC(C)=O | 395 |
| C-S | C=CC[S] + [CH]=CCC(C)=O | 368 |
| C-C | C=CCSC=CC[C]=O + methyl radical ([CH3]) | 356 |
| C-H | C=C[CH]SC=CCC(C)=O + hydrogen atom ([H]) | 347 |
| C-H | C=CCSC=C[CH]C(C)=O + hydrogen atom ([H]) | 327 |
| C-C | [CH2]C=CSCC=C + acetyl radical (C[C]=O) | 278 |
| C-S | allyl radical ([CH2]C=C) + CC(=O)CC=C[S] | 223 |